**Conformers (computed, gas phase, atoms numbered as in the SMILES, hydrogens last, ±0.1 kcal/mol)**

**FCCOC[SiH3]**

| conformer | shape | energy above the lowest (kcal/mol) |
| --- | --- | --- |
| 1 | F1-C2-C3-O4 72°; C2-C3-O4-C5 -176°; C3-O4-C5-Si6 -177° | 0.00 |
| 2 | F1-C2-C3-O4 180°; C2-C3-O4-C5 180°; C3-O4-C5-Si6 180° | 0.32 |
| 3 | F1-C2-C3-O4 -73°; C2-C3-O4-C5 83°; C3-O4-C5-Si6 177° | 0.42 |
| 4 | F1-C2-C3-O4 -66°; C2-C3-O4-C5 -79°; C3-O4-C5-Si6 -179° | 1.24 |
| 5 | F1-C2-C3-O4 -178°; C2-C3-O4-C5 -180°; C3-O4-C5-Si6 83° | 1.99 |

**FCCOCc1ccc(Cl)cc1**

| conformer | shape | energy above the lowest (kcal/mol) |
| --- | --- | --- |
| 1 | F1-C2-C3-O4 -71°; C2-C3-O4-C5 170°; C3-O4-C5-C6 -70°; O4-C5-C6-C7 145° | 0.00 |
| 2 | F1-C2-C3-O4 71°; C2-C3-O4-C5 -176°; C3-O4-C5-C6 -68°; O4-C5-C6-C7 -51° | 0.21 |
| 3 | F1-C2-C3-O4 -76°; C2-C3-O4-C5 76°; C3-O4-C5-C6 63°; O4-C5-C6-C7 61° | 0.25 |
| 4 | F1-C2-C3-O4 -76°; C2-C3-O4-C5 75°; C3-O4-C5-C6 167°; O4-C5-C6-C7 -42° | 1.02 |
| 5 | F1-C2-C3-O4 180°; C2-C3-O4-C5 -179°; C3-O4-C5-C6 -178°; O4-C5-C6-C7 43° | 1.27 |